Relaxed molecules: computed positions (Å); atoms in no particular order

Positions:
H1 -1.54 -0.79 -0.85
C2 1.55 -1.63 -0.08
N3 1.60 -0.86 -1.23
H4 0.10 2.13 1.57
H5 1.03 0.66 1.38
H6 -2.66 1.12 -0.51
C7 -0.59 -0.48 -0.41
H8 -0.32 -2.59 -0.02
H9 -1.98 2.41 0.49
H10 -1.31 2.10 -1.13
C11 -0.09 -1.63 1.80
H12 0.94 1.82 0.04
H13 2.44 -0.74 -1.76
N14 -0.83 0.69 0.41
C15 0.38 1.35 0.86
C16 -1.74 1.63 -0.23
O17 0.25 0.50 -2.50
O18 2.47 -2.20 0.43
N19 -0.22 -1.63 2.95
C20 0.42 -0.21 -1.55
C21 0.08 -1.65 0.35

SMILES: CN(C)[C@H]1C(=O)NC(=O)[C@H]1C#N


Positions:
S1 1.16 1.02 -1.83
H2 -1.51 0.71 -1.22
H3 0.26 -0.43 -3.44
H4 -1.58 -0.68 -0.36
C5 -0.42 0.34 1.82
N6 1.53 -2.19 -0.16
C7 -1.07 -0.22 2.67
C8 0.35 0.96 0.74
H9 -2.86 -0.56 3.72
O10 2.48 1.30 -1.35
C11 0.28 0.09 -0.53
H12 -1.79 -1.96 3.60
H13 1.39 1.09 1.04
O14 0.27 2.09 -2.18
C15 0.98 -1.19 -0.32
H16 1.89 -0.95 -2.89
N17 -1.05 -0.18 -1.05
H18 1.72 0.45 -3.99
H19 -0.06 1.94 0.49
H20 -1.40 -0.64 4.70
C21 -1.82 -0.88 3.73
C22 1.26 -0.11 -3.18

SMILES: CC#CC[C@](N)(C#N)S(C)(=O)=O


Positions:
N1 0.33 -0.41 0.53
C2 1.47 0.44 0.40
H3 3.80 1.67 1.28
O4 -2.18 -0.56 -2.47
O5 -1.45 -1.34 -0.47
H6 2.76 2.89 0.58
H7 3.01 2.85 2.33
C8 -0.39 -0.49 -0.50
O9 2.19 0.40 -0.57
H10 -2.88 -3.34 -1.27
C11 1.70 1.31 1.60
C12 -2.30 -1.32 -1.56
C13 -3.35 -2.37 -1.39
H14 -4.00 -2.37 -2.26
H15 0.77 1.86 1.78
H16 -0.25 0.05 -1.43
H17 1.81 0.64 2.45
C18 2.89 2.24 1.44
H19 -3.92 -2.16 -0.49

SMILES: CCC(=O)/N=C/OC(C)=O